A distorted molecule: calculated positions (bohr) and forces (hartree/bohr, ±0.00018); atoms in the order of the SMILES, hydrogens last

**C=CO[C@@H](/C=C\C(C)=O)CF**

Energy above the relaxed shape: 0.0564 hartree

22
positions, forces
C -0.996 3.238 4.379 0.0428 -0.1060 -0.0275
C -1.085 4.743 2.495 -0.0248 0.1053 -0.0734
O -0.643 4.602 -0.181 0.0133 -0.0385 0.0587
C 0.426 2.086 -0.792 0.0300 0.0347 0.0256
C -1.606 0.291 -0.785 -0.0655 -0.0886 -0.0026
C -1.654 -2.382 -0.724 0.1302 0.0993 0.0013
C 0.925 -3.756 -0.483 0.0015 0.0582 -0.0033
C 0.711 -6.466 -0.070 -0.0007 -0.0540 0.0051
O 2.960 -2.543 -0.585 -0.0437 -0.0319 0.0013
C 1.555 2.399 -3.324 -0.0044 0.0237 -0.0458
F 3.581 4.087 -3.283 -0.0002 -0.0129 0.0068
H -0.233 1.256 4.071 -0.0141 0.0247 0.0108
H -1.441 3.793 6.148 -0.0136 0.0189 0.0519
H -1.757 6.735 2.900 0.0084 -0.0243 -0.0107
H 2.027 1.503 0.552 -0.0238 0.0131 -0.0160
H -3.566 1.022 -0.901 0.0170 0.0055 0.0013
H -3.260 -3.325 -0.708 -0.0730 -0.0427 -0.0003
H -0.363 -7.335 -1.732 0.0142 0.0108 0.0219
H 2.640 -7.386 0.062 -0.0253 0.0105 0.0003
H -0.482 -6.919 1.693 0.0195 0.0084 -0.0262
H 0.241 3.326 -4.727 0.0043 -0.0141 0.0191
H 2.110 0.581 -4.091 0.0077 -0.0002 0.0017